Enthalpies of isomers (calculated, isolated molecules, 298.15 K)

C16H22N2O3 (±1.3 kJ/mol):

isomer	ΔH relative to the lowest isomer listed (kJ/mol)
c1cc(OC[C@@H]2CCC[C@@H]3OCO[C@H]4CCC[C@@]234)cnn1	0.0
c1cc(OC[C@@H]2CCC[C@@H]3OCO[C@@H]4CCC[C@]234)cnn1	3.5
c1cc(OC[C@@H]2CCC[C@@H]3OCO[C@H]4CCC[C@]234)cnn1	102.5
c1cc(OC[C@@H]2CCC[C@@H]3OCO[C@@H]4CCC[C@@]234)cnn1	12.7

C9H15N (±0.8 kJ/mol):

isomer	ΔH relative to the lowest isomer listed (kJ/mol)
N[C@@H]1C=CCC[C@@H]1C1CC1	2.4
N[C@@H]1C=CCC[C@H]1C1CC1	0.0

C9H13NO2Si (±2 kJ/mol):

isomer	ΔH relative to the lowest isomer listed (kJ/mol)
C[Si](C)(C)c1ccccc1[N+](=O)[O-]	31.8
C[Si](C)(C)c1ccc([N+](=O)[O-])cc1	30.1
N=C(COc1ccccc1)OC[SiH3]	0.0

C15H23N3O2 (±1.3 kJ/mol):

isomer	ΔH relative to the lowest isomer listed (kJ/mol)
CCOc1nc(C(=O)[C@@H]2C[C@H]3CCCCC[C@H]3N2)c[nH]1	0.0
CCOc1nc(C(=O)[C@@H]2C[C@H]3CCCCC[C@@H]3N2)c[nH]1	1.1
CCOc1nc(C(=O)[C@@H]2C[C@@H]3CCCCC[C@@H]3N2)c[nH]1	4.4
CCOc1nc(C(=O)[C@@H]2C[C@@H]3CCCCC[C@H]3N2)c[nH]1	1.7

C14H14FN3O4S (±4 kJ/mol):

isomer	ΔH relative to the lowest isomer listed (kJ/mol)
CCc1c(CCO)n[nH]c1S(=O)(=O)c1cc2cc(F)cnc2o1	229.6
O=C(O)c1cc2sncc2nc1NC(=O)[C@@H]1C[C@H](F)CCCO1	0.0

C7H7F2NO4 (±1 kJ/mol):

isomer	ΔH relative to the lowest isomer listed (kJ/mol)
CC(=O)O[C@@H]1C(=O)NC(=O)[C@@H]1C(F)F	12.2
CC(=O)O[C@@H]1C(=O)NC(=O)[C@H]1C(F)F	0.0

C9H17F2N (±0.9 kJ/mol):

isomer	ΔH relative to the lowest isomer listed (kJ/mol)
CC(C)(C)[C@@H]1CCN[C@H](F)[C@H]1F	18.6
CC(C)(C)[C@@H]1CCN[C@@H](F)[C@H]1F	2.4
CC(C)(C)[C@@H]1CCN[C@@H](F)[C@@H]1F	0.0
CC(C)(C)[C@@H]1CCN[C@H](F)[C@@H]1F	18.4

C15H12N2O (±3 kJ/mol):

isomer	ΔH relative to the lowest isomer listed (kJ/mol)
c1cnnc(OCc2ccc3ccccc3c2)c1	83.4
O[C@@H](c1cccnc1)c1cccc2ncccc12	0.0
O=C(Cn1cccc1)c1ccnc2ccccc12	37.3
O[C@@H](c1ccccc1)c1nncc2ccccc12	62.1
Cc1ccc(-c2cc(-c3ccncc3)on2)cc1	102.0